## Electron affinities of radicals (calculated, gas phase, 298.15 K, machine-learned potential, ±0.5 kcal/mol)

radical	anion	electron affinity (kcal/mol)
C[N]CO	C[N-]CO	26.5
CCNC(=O)[CH]N(C)C	CCNC(=O)[CH-]N(C)C	27.2
CNC[O]	CNC[O-]	45.5
C#C[CH]C(=O)N=Cc1ccc(C(F)(F)F)cc1	C#C[CH-]C(=O)N=Cc1ccc(C(F)(F)F)cc1	60.8
CC[N]C(=O)CN(C)C	CC[N-]C(=O)CN(C)C	63.4
[C]#CCC(=O)N=Cc1ccc(C(F)(F)F)cc1	[C-]#CCC(=O)N=Cc1ccc(C(F)(F)F)cc1	84.7